# Computed proton affinities (isolated molecules, 298.15 K, from a machine-learned potential, ±0.5 kcal/mol)

## O=Cc1ccccc1S

ion formed: atom | proton affinity (kcal/mol)
[OH+]=Cc1ccccc1S: O | 201.0

## C=C(C)COCB(O)O

C=C(C)C[OH+]CB(O)O: O | 201.9

## CC1(N)COSC1

CC1([NH3+])COSC1: N | 217.2
CC1(N)CO[SH+]C1: S | 206.3

## C#Cc1ncc(C)cn1

C#Cc1ncc(C)c[nH+]1: N | 217.3

## O=C(O)C1(S)COOC1

OC(=[OH+])C1(S)COOC1: O | 190.2
O=C(O)C1([SH2+])COOC1: S | 182.0